# Bond dissociation enthalpies, computed (gas phase, 298.15 K, ±2 kJ/mol)

## CC(=O)NC1CCN(C(N)=O)C(=O)C1

bond,radicals formed,bond dissociation enthalpy (kJ/mol)
C-C,methyl radical ([CH3]) + NC(=O)N1CCC(N[C]=O)CC1=O,372.0
C-H,CC(=O)NC1[CH]C(=O)N(C(N)=O)CC1 + hydrogen atom ([H]),389.0
C-H,CC(=O)N[C]1CCN(C(N)=O)C(=O)C1 + hydrogen atom ([H]),390.1
C-N,CC([NH])=O + NC(=O)N1CC[CH]CC1=O,391.9
C-H,CC(=O)NC1C[CH]N(C(N)=O)C(=O)C1 + hydrogen atom ([H]),395.4
C-N,acetyl radical (C[C]=O) + [NH]C1CCN(C(N)=O)C(=O)C1,404.7
C-H,[CH2]C(=O)NC1CCN(C(N)=O)C(=O)C1 + hydrogen atom ([H]),412.0
C-N,CC(=O)NC1CC[N]C(=O)C1 + N[C]=O,413.4
C-H,CC(=O)NC1[CH]CN(C(N)=O)C(=O)C1 + hydrogen atom ([H]),414.8
C-N,CC(=O)NC1CCN([C]=O)C(=O)C1 + amino radical ([NH2]),432.2
N-H,CC(=O)[N]C1CCN(C(N)=O)C(=O)C1 + hydrogen atom ([H]),449.5
N-H,CC(=O)NC1CCN(C([NH])=O)C(=O)C1 + hydrogen atom ([H]),476.2

## CC#CCNC(=O)CF

bond,radicals formed,bond dissociation enthalpy (kJ/mol)
C-H,CC#C[CH]NC(=O)CF + hydrogen atom ([H]),344.8
C-N,[CH2]C#CC + [NH]C(=O)CF,363.0
C-C,CC#CCN[C]=O + [CH2]F,372.9
C-H,[CH2]C#CCNC(=O)CF + hydrogen atom ([H]),382.8
C-H,CC#CCNC(=O)[CH]F + hydrogen atom ([H]),399.6
C-N,CC#CC[NH] + O=[C]CF,419.2
C-F,[CH2]C(=O)NCC#CC + fluorine atom ([F]),454.0
N-H,CC#CC[N]C(=O)CF + hydrogen atom ([H]),470.7
C-C,[C]#CC + [CH2]NC(=O)CF,484.9
C-C,methyl radical ([CH3]) + [C]#CCNC(=O)CF,529.1